Vibrations (computed, gas phase, harmonic)

C=C/C=C/c1cccc(C(=O)O)c1, C11H10O2:

Frequencies (harmonic, cm-1): 27, 56, 76, 113, 154, 172, 192, 288, 300, 343, 383, 422, 492, 512, 532, 609, 620, 641, 656, 702, 756, 767, 826, 876, 922, 937, 938, 946, 964, 971, 1002, 1016, 1032, 1112, 1122, 1182, 1188, 1197, 1249, 1290, 1316, 1319, 1346, 1349, 1389, 1457, 1483, 1518, 1625, 1651, 1655, 1690, 1798, 3142, 3148, 3155, 3162, 3177, 3200, 3210, 3226, 3247, 3778
Zero-point energy: 476.3 kJ/mol
Entropy at 298.15 K (vibrations below 60 cm^-1 counted as 60): 454.9 J/(mol K)
Rotational constants (GHz): 1.422, 0.400, 0.312

C=C/C=C/c1cccc(C(C)=O)c1, C12H12O:

Frequencies (harmonic, cm-1): 23, 48, 76, 111, 151, 166, 178, 193, 282, 300, 344, 371, 414, 471, 505, 522, 595, 616, 619, 665, 703, 730, 802, 875, 907, 922, 932, 937, 964, 971, 995, 997, 1016, 1031, 1047, 1101, 1117, 1183, 1191, 1222, 1277, 1310, 1315, 1318, 1345, 1349, 1393, 1456, 1476, 1478, 1488, 1516, 1625, 1647, 1652, 1690, 1746, 3047, 3118, 3142, 3147, 3155, 3163, 3167, 3176, 3195, 3209, 3210, 3245
Zero-point energy: 534.4 kJ/mol
Entropy at 298.15 K (vibrations below 60 cm^-1 counted as 60): 466.2 J/(mol K)
Rotational constants (GHz): 1.407, 0.402, 0.314

C=C/C=C\c1cccc(OC(F)(F)F)c1, C11H9F3O:

Frequencies (harmonic, cm-1): 18, 48, 56, 79, 120, 151, 198, 227, 253, 334, 342, 351, 422, 435, 463, 517, 528, 561, 625, 637, 673, 702, 713, 723, 762, 791, 820, 895, 908, 915, 931, 941, 985, 993, 1001, 1018, 1038, 1105, 1139, 1182, 1195, 1209, 1252, 1259, 1276, 1300, 1323, 1328, 1358, 1402, 1474, 1479, 1529, 1626, 1642, 1655, 1688, 3147, 3149, 3168, 3181, 3186, 3203, 3218, 3241, 3246
Zero-point energy: 462.5 kJ/mol
Entropy at 298.15 K (vibrations below 60 cm^-1 counted as 60): 482.5 J/(mol K)
Rotational constants (GHz): 0.732, 0.466, 0.311

C=CC/C=C/c1cccc(-c2ccc(C)cc2)c1, C18H18:

Frequencies (harmonic, cm-1): 14, 16, 41, 51, 65, 77, 92, 110, 145, 193, 235, 275, 290, 311, 334, 347, 394, 416, 433, 456, 473, 528, 566, 600, 624, 653, 673, 709, 720, 732, 796, 811, 836, 839, 853, 874, 914, 922, 926, 936, 961, 967, 986, 990, 997, 1008, 1014, 1021, 1038, 1062, 1065, 1076, 1115, 1132, 1143, 1190, 1205, 1216, 1238, 1245, 1292, 1296, 1313, 1321, 1327, 1332, 1339, 1351, 1359, 1418, 1428, 1455, 1462, 1481, 1496, 1502, 1523, 1559, 1612, 1631, 1648, 1664, 1688, 1706, 3027, 3038, 3075, 3104, 3127, 3135, 3141, 3152, 3153, 3166, 3169, 3170, 3180, 3188, 3190, 3193, 3204, 3235
Zero-point energy: 794.3 kJ/mol
Entropy at 298.15 K (vibrations below 60 cm^-1 counted as 60): 560.7 J/(mol K)
Rotational constants (GHz): 1.223, 0.137, 0.126